Conformers (computed, isolated molecules, atoms numbered as in the SMILES, hydrogens last, ±0.1 kcal/mol):

**CC(C)(C)[C@@]1(NN)CCN[C@@H]2N[C@@H](OC(F)(F)F)C[C@H]21**

| conformer | shape | ΔE (kcal/mol) |
| --- | --- | --- |
| 1 | C1-C2-C5-N6 172°; C2-C5-N6-N7 -83°; C5-N6-N7-H31 -149°; N12-C13-O14-C15 -89°; C13-O14-C15-F16 -64° | 0.00 |
| 2 | C1-C2-C5-N6 170°; C2-C5-N6-N7 174°; C5-N6-N7-H31 -148°; N12-C13-O14-C15 -89°; C13-O14-C15-F16 -63° | 1.87 |
| 3 | C1-C2-C5-N6 -71°; C2-C5-N6-N7 172°; C5-N6-N7-H31 -148°; N12-C13-O14-C15 -129°; C13-O14-C15-F16 -59° | 1.92 |
| 4 | C1-C2-C5-N6 -65°; C2-C5-N6-N7 -91°; C5-N6-N7-H31 -98°; N12-C13-O14-C15 -152°; C13-O14-C15-F16 63° | 2.42 |
| 5 | C1-C2-C5-N6 -82°; C2-C5-N6-N7 68°; C5-N6-N7-H31 -150°; N12-C13-O14-C15 -147°; C13-O14-C15-F16 64° | 3.15 |

**CC(C)(C)[C@@]1(NN)CCN[C@@H]2N[C@H](OC(F)(F)F)C[C@@H]21**

| conformer | shape | ΔE (kcal/mol) |
| --- | --- | --- |
| 1 | C1-C2-C5-N6 -171°; C2-C5-N6-N7 88°; C5-N6-N7-H31 -143°; N12-C13-O14-C15 60°; C13-O14-C15-F16 159° | 0.00 |
| 2 | C1-C2-C5-N6 -170°; C2-C5-N6-N7 89°; C5-N6-N7-H31 -142°; N12-C13-O14-C15 79°; C13-O14-C15-F16 55° | 0.43 |
| 3 | C1-C2-C5-N6 69°; C2-C5-N6-N7 89°; C5-N6-N7-H31 -142°; N12-C13-O14-C15 144°; C13-O14-C15-F16 -65° | 1.10 |
| 4 | C1-C2-C5-N6 68°; C2-C5-N6-N7 83°; C5-N6-N7-H31 26°; N12-C13-O14-C15 90°; C13-O14-C15-F16 -51° | 1.10 |
| 5 | C1-C2-C5-N6 -89°; C2-C5-N6-N7 68°; C5-N6-N7-H31 87°; N12-C13-O14-C15 89°; C13-O14-C15-F16 -51°; C2 on C5 axial; N6 on C5 equatorial; N12 on C11 equatorial; C19 on C20 axial | 2.43 |